Distorted molecules, calculated positions (bohr), relaxed positions (bohr), forces (hartree/bohr, ±0.00018) and work on the way back, half of force times distance (hartree). Atoms in the order of the SMILES, hydrogens last

C=C[C@@H](CC#N)OC/C=C\C(F)(F)F:

{"atoms": ["C", "C", "C", "C", "C", "N", "O", "C", "C", "C", "C", "F", "F", "F", "H", "H", "H", "H", "H", "H", "H", "H", "H", "H"],
 "positions": [[-4.542, 1.635, -2.056], [-3.963, 0.866, 0.376], [-1.532, 1.17, 1.603], [-1.658, 2.986, 3.992], [0.849, 3.216, 4.95], [2.733, 3.455, 5.863], [-0.556, -1.123, 2.451], [0.452, -2.822, 0.515], [3.211, -1.632, 0.105], [4.003, -1.274, -2.113], [2.886, -2.074, -4.601], [4.585, -1.889, -6.679], [1.718, -4.437, -4.606], [0.894, -0.556, -5.072], [-6.117, 1.299, -2.844], [-3.071, 2.017, -3.334], [-5.63, 0.09, 1.34], [0.104, 2.111, 0.27], [-2.54, 4.822, 3.509], [-2.908, 2.112, 5.387], [0.748, -4.43, 1.131], [-0.568, -2.968, -0.986], [3.943, -1.122, 1.797], [6.43, -0.572, -2.353]],
 "relaxed_positions": [[-4.414, 1.498, -2.017], [-4.02, 0.907, 0.396], [-1.5, 1.144, 1.659], [-1.629, 2.849, 3.981], [0.882, 3.202, 5.077], [2.9, 3.469, 5.872], [-0.658, -1.242, 2.56], [0.524, -2.721, 0.661], [3.126, -1.724, 0.128], [4.198, -1.437, -2.129], [2.914, -2.064, -4.569], [4.524, -1.892, -6.502], [1.952, -4.407, -4.598], [0.982, -0.489, -5.068], [-6.253, 1.287, -2.878], [-2.896, 2.198, -3.196], [-5.536, 0.162, 1.557], [-0.128, 1.925, 0.321], [-2.407, 4.683, 3.469], [-2.864, 1.988, 5.388], [0.66, -4.621, 1.442], [-0.647, -2.806, -1.032], [4.194, -1.188, 1.791], [6.097, -0.716, -2.322]],
 "forces": [[0.1255, -0.0113, 0.0964], [-0.0531, 0.0191, -0.0611], [0.0565, 0.0382, -0.0111], [-0.027, -0.0187, -0.0287], [-0.0794, -0.0009, -0.0242], [0.0961, 0.0098, 0.0403], [-0.0047, -0.0364, 0.0068], [0.0758, 0.1975, 0.0432], [-0.1139, -0.0499, 0.0126], [0.1505, 0.0218, -0.0911], [-0.0195, -0.0057, -0.0236], [-0.0401, -0.01, 0.0527], [0.0361, 0.0238, -0.0017], [0.011, 0.0057, -0.0105], [-0.1228, -0.0215, -0.0488], [0.0206, 0.0168, -0.0109], [0.0147, 0.0022, 0.0099], [-0.0455, -0.0178, 0.0212], [0.0108, -0.0099, -0.0012], [0.0044, -0.0009, 0.0007], [0.0195, -0.1549, 0.0782], [-0.0664, 0.0035, -0.0959], [0.032, 0.0163, 0.0438], [-0.0813, -0.0168, 0.003]],
 "work": [[0.0107], [0.0013], [0.0001], [0.001], [-0.0028], [0.0083], [0.0028], [0.0159], [0.0073], [0.0136], [-0.0007], [0.0059], [0.0046], [0.0007], [0.0093], [0.0026], [0.0018], [0.0075], [0.0014], [0.0002], [0.0261], [0.0051], [0.0033], [0.0148]]}

Sum of the work: 0.1407 hartree. Energy above the relaxed shape: 0.1434 hartree

CS(=O)(=O)C/C(O)=C\S:

{"atoms": ["C", "S", "O", "O", "C", "C", "O", "C", "S", "H", "H", "H", "H", "H", "H", "H", "H"],
 "positions": [[1.505, 3.746, -0.621], [2.802, 0.679, -0.918], [5.432, 1.098, 0.276], [2.603, -0.554, -3.437], [0.95, -1.661, 1.315], [-1.184, -2.399, 0.012], [-1.268, -3.164, -2.442], [-3.626, -1.285, 0.526], [-3.629, 0.736, 3.686], [1.511, 4.385, 1.158], [-0.695, 3.406, -1.869], [2.595, 5.009, -2.24], [2.051, -3.117, 1.369], [0.809, -0.443, 2.574], [0.093, -2.593, -3.341], [-5.614, -1.91, -0.037], [-4.865, -1.058, 4.814]],
 "relaxed_positions": [[1.379, 3.501, -0.932], [3.035, 0.61, -0.95], [5.415, 0.96, 0.277], [2.958, -0.395, -3.484], [1.138, -1.429, 0.933], [-1.386, -1.94, -0.234], [-1.368, -3.227, -2.45], [-3.606, -1.292, 0.803], [-3.856, 0.535, 3.564], [1.289, 4.202, 0.997], [-0.496, 3.218, -1.72], [2.476, 4.779, -2.111], [2.258, -3.161, 1.028], [0.97, -0.606, 2.807], [0.175, -2.811, -3.343], [-5.32, -1.78, -0.195], [-5.061, -1.162, 5.006]],
 "forces": [[-0.0542, -0.0193, -0.1798], [0.097, -0.031, 0.0254], [-0.077, -0.0191, -0.0377], [0.0086, 0.0407, 0.0299], [0.0201, 0.0161, -0.1387], [-0.1643, 0.0591, -0.0529], [-0.0344, -0.0581, 0.0334], [0.0267, -0.0077, 0.0617], [-0.002, -0.0149, -0.0495], [-0.0034, 0.0242, 0.0644], [0.0601, 0.0167, 0.0511], [-0.0224, -0.0333, 0.0503], [0.086, -0.0783, 0.018], [-0.02, 0.0867, 0.1353], [0.0521, 0.0183, -0.0273], [0.039, 0.0117, -0.0012], [-0.0119, -0.0119, 0.0175]],
 "work": [[0.0337], [0.012], [0.002], [0.0041], [0.0302], [0.0367], [0.0034], [0.0088], [0.0047], [-0.007], [0.0082], [0.0084], [0.0076], [0.0071], [0.0002], [0.0066], [0.0035]]}

Sum of the work: 0.1701 hartree. Energy above the relaxed shape: 0.1866 hartree

CC[C@@H]1CC[C@H](OC(F)(F)F)C1=O:

{"atoms": ["C", "C", "C", "C", "C", "C", "O", "C", "F", "F", "F", "C", "O", "H", "H", "H", "H", "H", "H", "H", "H", "H", "H", "H"],
 "positions": [[3.353, -5.267, -0.731], [1.299, -4.075, 0.532], [0.027, -1.945, -0.886], [1.777, 0.388, -1.408], [-0.142, 2.442, -2.129], [-2.215, 2.031, -0.14], [-1.429, 3.225, 2.312], [-2.55, 5.309, 2.938], [-2.243, 7.237, 1.225], [-1.56, 6.074, 5.216], [-5.081, 5.073, 3.015], [-2.26, -0.783, 0.163], [-3.799, -1.909, 1.533], [4.938, -4.05, -0.986], [2.86, -6.044, -2.639], [4.388, -6.868, 0.517], [-0.116, -5.346, 0.993], [1.893, -3.283, 2.551], [-0.484, -2.772, -2.696], [2.969, 0.221, -3.046], [2.722, 0.897, 0.061], [0.676, 4.371, -1.878], [-0.868, 2.238, -3.901], [-4.014, 2.8, -0.609]],
 "relaxed_positions": [[3.478, -5.301, -0.699], [1.279, -4.018, 0.637], [0.11, -1.921, -0.941], [1.77, 0.387, -1.473], [-0.127, 2.509, -2.028], [-2.218, 2.089, -0.11], [-1.524, 3.12, 2.319], [-2.619, 5.326, 2.9], [-2.191, 7.11, 1.153], [-1.686, 6.114, 5.074], [-5.124, 5.138, 3.125], [-2.239, -0.798, 0.278], [-3.863, -1.923, 1.401], [5.003, -3.969, -1.079], [2.875, -6.099, -2.501], [4.249, -6.828, 0.442], [-0.19, -5.392, 1.091], [1.912, -3.217, 2.431], [-0.529, -2.716, -2.748], [3.092, 0.092, -3.016], [2.86, 0.852, 0.218], [0.67, 4.397, -1.904], [-0.92, 2.265, -3.917], [-4.076, 2.776, -0.655]],
 "forces": [[0.0675, -0.0663, -0.0113], [-0.0211, 0.0576, 0.0781], [0.0433, 0.0067, -0.0288], [-0.0794, -0.0311, -0.1089], [0.023, 0.0299, 0.0793], [0.0119, 0.031, -0.0029], [0.0154, -0.0418, -0.0244], [-0.0115, 0.0382, 0.006], [0.0093, -0.0113, 0.0148], [-0.0232, -0.0082, -0.0345], [0.0073, 0.0006, 0.017], [-0.0349, -0.0334, 0.0737], [0.022, 0.0222, -0.0321], [0.0101, 0.0166, -0.0082], [0.0032, 0.0026, 0.0181], [-0.0337, 0.0294, -0.0291], [-0.0295, -0.0297, 0.0091], [-0.0074, -0.0141, -0.0404], [-0.0033, 0.0022, -0.0097], [0.0118, -0.0116, -0.0006], [0.0612, 0.0289, 0.0956], [-0.0081, -0.0141, -0.0071], [-0.0193, -0.0078, -0.05], [-0.0145, 0.0037, -0.0037]],
 "work": [[0.0052], [0.006], [0.0027], [0.0038], [0.0052], [0.0008], [0.0014], [0.0006], [0.0004], [0.0037], [0.0008], [0.0041], [0.0013], [0.0014], [0.0012], [0.004], [0.0022], [0.0019], [0.0004], [0.0015], [0.0111], [-0.0001], [0.0008], [0.0005]]}

Sum of the work: 0.0608 hartree. Energy above the relaxed shape: 0.0594 hartree

O=C(/C=C(/O)C1CC1)CCl:

{"atoms": ["O", "C", "C", "C", "O", "C", "C", "C", "C", "Cl", "H", "H", "H", "H", "H", "H", "H", "H", "H"],
 "positions": [[-2.103, 3.318, 1.475], [0.225, 3.282, 1.368], [1.726, 1.151, 0.5], [0.911, -0.998, -0.407], [2.575, -2.821, -1.12], [-1.649, -1.862, -0.725], [-2.379, -3.463, -2.949], [-2.403, -4.529, -0.415], [1.508, 5.716, 2.366], [4.704, 5.476, 3.261], [3.88, 1.482, 0.728], [4.321, -2.187, -0.886], [-3.083, -0.403, -0.164], [-4.2, -3.062, -3.922], [-0.808, -4.018, -4.19], [-0.842, -5.876, 0.121], [-4.132, -4.899, 0.441], [1.279, 7.118, 0.805], [0.398, 6.367, 3.869]],
 "relaxed_positions": [[-2.102, 3.318, 1.379], [0.205, 3.275, 1.381], [1.795, 1.211, 0.526], [0.951, -1.017, -0.413], [2.601, -2.815, -1.167], [-1.683, -1.787, -0.741], [-2.359, -3.455, -2.967], [-2.369, -4.542, -0.371], [1.458, 5.711, 2.295], [4.693, 5.503, 3.207], [3.815, 1.49, 0.662], [4.293, -2.214, -0.898], [-3.037, -0.387, -0.161], [-4.145, -3.061, -3.868], [-0.838, -4.002, -4.205], [-0.851, -5.81, 0.12], [-4.159, -4.902, 0.534], [1.343, 7.093, 0.78], [0.397, 6.393, 3.909]],
 "forces": [[0.0171, 0.0027, -0.0045], [-0.0205, -0.0019, 0.0137], [0.0587, 0.0621, 0.0241], [0.0039, -0.0502, -0.0151], [0.0269, 0.008, 0.002], [-0.0425, 0.0479, 0.0071], [-0.0014, 0.0002, -0.0417], [0.0458, -0.0384, 0.0153], [-0.0019, -0.0067, -0.0454], [0.0026, 0.0018, 0.0009], [-0.0393, -0.0097, -0.0074], [-0.0252, -0.0081, -0.0029], [0.0191, -0.0183, -0.0052], [0.0186, -0.0018, 0.0108], [-0.0114, 0.0027, 0.0063], [-0.021, 0.0161, -0.0088], [-0.0259, -0.0039, 0.0148], [0.0082, -0.0093, 0.0118], [-0.0116, 0.0068, 0.0244]],
 "work": [[0.0002], [0.0003], [0.0042], [0.0006], [0.0003], [0.0025], [0.0004], [0.0014], [0.0017], [0.0], [0.0015], [0.0005], [0.0003], [0.0008], [0.0001], [0.0006], [0.001], [0.0002], [0.0006]]}

Sum of the work: 0.0172 hartree. Energy above the relaxed shape: 0.0174 hartree

N#Cc1ccc(/C=C(/O)CB(O)O)cc1:

{"atoms": ["N", "C", "C", "C", "C", "C", "C", "C", "O", "C", "B", "O", "O", "C", "C", "H", "H", "H", "H", "H", "H", "H", "H", "H", "H"],
 "positions": [[5.114, -2.269, -9.491], [4.225, -1.532, -7.597], [3.335, -0.521, -5.254], [4.885, 1.054, -3.754], [3.994, 1.956, -1.493], [1.575, 1.26, -0.532], [0.744, 2.197, 1.787], [-0.62, 0.999, 3.629], [-1.409, 2.203, 5.802], [-1.749, -1.535, 3.529], [-4.678, -1.552, 3.083], [-6.258, -0.049, 4.487], [-5.699, -3.212, 1.469], [0.072, -0.356, -2.068], [0.944, -1.209, -4.41], [6.727, 1.524, -4.415], [5.18, 3.207, -0.327], [1.403, 4.118, 2.312], [-0.819, 3.983, 5.827], [-0.802, -2.695, 2.082], [-1.276, -2.469, 5.384], [-5.295, 1.1, 5.533], [-7.553, -3.045, 1.394], [-1.791, -0.741, -1.501], [-0.302, -2.411, -5.578]],
 "relaxed_positions": [[5.014, -2.24, -9.518], [4.271, -1.49, -7.601], [3.359, -0.56, -5.225], [4.869, 1.032, -3.762], [3.977, 1.916, -1.467], [1.581, 1.236, -0.566], [0.744, 2.244, 1.874], [-0.677, 1.048, 3.6], [-1.398, 2.22, 5.806], [-1.709, -1.57, 3.524], [-4.682, -1.576, 3.152], [-6.228, -0.006, 4.477], [-5.708, -3.196, 1.442], [0.069, -0.315, -2.086], [0.949, -1.22, -4.383], [6.726, 1.557, -4.427], [5.157, 3.142, -0.334], [1.419, 4.124, 2.343], [-0.795, 3.934, 5.792], [-0.77, -2.693, 2.089], [-1.305, -2.429, 5.362], [-5.283, 1.096, 5.569], [-7.516, -3.052, 1.383], [-1.829, -0.791, -1.503], [-0.234, -2.417, -5.538]],
 "forces": [[-0.0146, 0.0084, 0.0254], [0.02, -0.0045, -0.0268], [0.0016, -0.0028, 0.0056], [-0.0139, -0.0094, -0.01], [-0.0074, 0.0059, 0.0205], [0.0163, -0.0276, -0.0581], [-0.0161, 0.0261, 0.069], [-0.0006, 0.0217, -0.02], [0.0133, 0.0248, -0.0018], [0.0223, -0.0269, 0.0054], [-0.0082, 0.0087, 0.0249], [0.0072, 0.004, -0.0033], [-0.0271, -0.0063, -0.0153], [0.03, 0.0176, -0.0051], [-0.0148, -0.0046, 0.0044], [0.0096, 0.0035, -0.0032], [-0.0062, -0.0073, -0.0077], [-0.0028, -0.0121, -0.0041], [-0.0068, -0.0265, -0.0029], [-0.0034, 0.0054, 0.0051], [-0.0095, 0.0071, -0.0143], [-0.0034, -0.0037, -0.0025], [0.0235, -0.0025, 0.0019], [-0.02, -0.0078, 0.0054], [0.0111, 0.0087, 0.0074]],
 "work": [[0.0005], [0.0004], [0.0002], [0.0003], [0.0002], [0.0014], [0.0036], [0.0008], [0.0003], [0.0009], [0.0008], [0.0002], [0.0003], [0.0004], [0.0], [0.0001], [0.0003], [-0.0001], [0.0006], [0.0], [0.0004], [-0.0001], [0.0004], [0.0006], [0.0005]]}

Sum of the work: 0.0130 hartree. Energy above the relaxed shape: 0.0128 hartree